## Bonds broken and formed, calculated (gas phase, 298.15 K, bond dissociation enthalpies in kcal/mol, ±0.5 kcal/mol)

C1CC(C2=NOCC2)C1 + ClCl (chlorine) → ClC1CC(C2CCC2)=NO1 + Cl (hydrogen chloride): ΔH -33.2 kcal/mol
  broken: C-H in C1CC(C2=NOCC2)C1 92.9, Cl-Cl in ClCl (chlorine) 57.8
  formed: C-Cl in ClC1CC(C2CCC2)=NO1 80.9, H-Cl in Cl (hydrogen chloride) 103.0

CC(=O)CC(O)N(C)C + Cl (hydrogen chloride) → CC(=O)Cl (acetyl chloride) + CC(O)N(C)C: ΔH 2.4 kcal/mol
  broken: C-C in CC(=O)CC(O)N(C)C 85.8, Cl-H in Cl (hydrogen chloride) 103.0
  formed: C-Cl in CC(=O)Cl (acetyl chloride) 84.2, C-H in CC(O)N(C)C 102.2

O=C(O)CC=CCOO + Br (hydrogen bromide) → O=C(O)CBr + C=CCOO: ΔH 12.9 kcal/mol
  broken: C-C in O=C(O)CC=CCOO 99.2, Br-H in Br (hydrogen bromide) 87.2
  formed: C-Br in O=C(O)CBr 62.0, C-H in C=CCOO 111.5

COC(N)C(=O)NCC(F)(F)F + N (ammonia) → COC(N)C(N)=O + NCC(F)(F)F: ΔH 2.9 kcal/mol
  broken: C-N in COC(N)C(=O)NCC(F)(F)F 100.0, N-H in N (ammonia) 107.2
  formed: C-N in COC(N)C(N)=O 101.0, N-H in NCC(F)(F)F 103.3